Computed enthalpies of isomers (gas phase, 298.15 K, from a machine-learned potential, ±0.2 kcal/mol)

C12H14OS:

isomer: enthalpy above the lowest of these (kcal/mol)
CS[C@H]1C[C@@H]1/C=C\Oc1ccccc1: 0.0
CS[C@H]1C[C@H]1/C=C\Oc1ccccc1: 0.2
CS[C@H]1C[C@@H]1/C=C/Oc1ccccc1: 0.9
CS[C@H]1C[C@H]1/C=C/Oc1ccccc1: 1.1

C12H15NOSi:

C[Si](C)(C)[C@H]1O[C@@H]1c1ccc(C#N)cc1: 0.0
C[Si](C)(C)[C@H]1O[C@H]1c1ccc(C#N)cc1: 1.6